## Bond dissociation enthalpies, computed (isolated molecules, 298.15 K, from a machine-learned potential, ±0.6 kcal/mol)

### CSc1ccc(C(C)=O)cc1C(C)=O

bond  radicals formed                                       bond dissociation enthalpy (kcal/mol)
C-H   CSc1ccc(C(C)=O)[c]c1C(C)=O + [H] (hydrogen atom)      113.0
C-H   CSc1c[c]c(C(C)=O)cc1C(C)=O + [H] (hydrogen atom)      111.8
C-H   CSc1[c]cc(C(C)=O)cc1C(C)=O + [H] (hydrogen atom)      109.7
C-C   CSc1cc[c]cc1C(C)=O + C[C]=O (acetyl radical)          98.2
C-H   [CH2]C(=O)c1ccc(SC)c(C(C)=O)c1 + [H] (hydrogen atom)  96.5
C-H   [CH2]C(=O)c1cc(C(C)=O)ccc1SC + [H] (hydrogen atom)    94.4
C-H   [CH2]Sc1ccc(C(C)=O)cc1C(C)=O + [H] (hydrogen atom)    93.5
C-C   CSc1[c]cc(C(C)=O)cc1 + C[C]=O (acetyl radical)        92.2
C-C   CSc1ccc([C]=O)cc1C(C)=O + [CH3] (methyl radical)      85.4
C-S   C[S] + CC(=O)c1[c]ccc(C(C)=O)c1                       80.9
C-C   CSc1ccc(C(C)=O)cc1[C]=O + [CH3] (methyl radical)      80.3
C-S   [CH3] (methyl radical) + CC(=O)c1ccc([S])c(C(C)=O)c1  67.8

### CSc1ccc(C(C)C)c(N(C)C)c1

bond  radicals formed                                     bond dissociation enthalpy (kcal/mol)
C-H   CSc1[c]c(N(C)C)c(C(C)C)cc1 + [H] (hydrogen atom)    112.4
C-H   CSc1[c]cc(C(C)C)c(N(C)C)c1 + [H] (hydrogen atom)    112.3
C-H   CSc1c[c]c(C(C)C)c(N(C)C)c1 + [H] (hydrogen atom)    110.8
C-H   [CH2]C(C)c1ccc(SC)cc1N(C)C + [H] (hydrogen atom)    101.2
C-C   CSc1cc[c]c(N(C)C)c1 + C[CH]C (isopropyl radical)    97.5
C-H   [CH2]Sc1ccc(C(C)C)c(N(C)C)c1 + [H] (hydrogen atom)  93.2
C-H   [CH2]N(C)c1cc(SC)ccc1C(C)C + [H] (hydrogen atom)    92.5
C-N   CSc1c[c]c(C(C)C)cc1 + C[N]C                         91.6
C-H   CSc1ccc([C](C)C)c(N(C)C)c1 + [H] (hydrogen atom)    87.5
C-S   C[S] + CC(C)c1cc[c]cc1N(C)C                         85.8
C-C   C[CH]c1ccc(SC)cc1N(C)C + [CH3] (methyl radical)     74.1
C-N   C[N]c1cc(SC)ccc1C(C)C + [CH3] (methyl radical)      66.4
C-S   [CH3] (methyl radical) + CC(C)c1ccc([S])cc1N(C)C    65.5

### CSc1ccc(C(N)=O)c(O)c1

bond  radicals formed                                  bond dissociation enthalpy (kcal/mol)
C-O   CSc1c[c]c(C(N)=O)cc1 + [OH] (hydroxyl radical)   117.3
C-H   CSc1[c]c(O)c(C(N)=O)cc1 + [H] (hydrogen atom)    114.7
C-H   CSc1[c]cc(C(N)=O)c(O)c1 + [H] (hydrogen atom)    114.2
N-H   CSc1ccc(C([NH])=O)c(O)c1 + [H] (hydrogen atom)   111.3
C-H   CSc1c[c]c(C(N)=O)c(O)c1 + [H] (hydrogen atom)    110.2
C-C   CSc1cc[c]c(O)c1 + N[C]=O                         109.8
C-N   CSc1ccc([C]=O)c(O)c1 + [NH2] (amino radical)     100.4
C-H   [CH2]Sc1ccc(C(N)=O)c(O)c1 + [H] (hydrogen atom)  94.7
O-H   CSc1ccc(C(N)=O)c([O])c1 + [H] (hydrogen atom)    92.4
C-S   C[S] + NC(=O)c1cc[c]cc1O                         87.5
C-S   [CH3] (methyl radical) + NC(=O)c1ccc([S])cc1O    70.1